**Computed molecules in contact (gas phase, best geometry found, against the relaxed molecules far apart, machine-learned potential, ±0.004 eV)**

pair                                         interaction energy (eV)
CC/C=C/Cl with chloromethane, CCl            -0.129
FC(F)C1CC1 with N-methylacetamide, CNC(C)=O  -0.222
OC/C=C/C[SiH3] with ethanol, CCO             -0.312
C=C[S@@](C)=O with ethanol, CCO              -0.381
C=C(C)N with chloromethane, CCl              -0.190
NC(=S)CF with bromomethane, CBr              -0.239
CC1CCCC1 with fluoroform, FC(F)F             -0.080
O=C=C(O)CF with acetic acid, CC(=O)O         -0.411
CN(C)CO with benzene, c1ccccc1               -0.184
C#CC#N with hydrogen chloride, Cl            -0.198
NCC1=CC1 with phenol, Oc1ccccc1              -0.386
O[C@@H]1CCN=N1 with hydrogen bromide, Br     -0.310